Electron affinities of radicals (computed, gas phase, 298.15 K, ±0.02 eV)

radical: anion | electron affinity (eV)
- c1ccc(OC2=N[N]CC2)cc1: c1ccc(OC2=N[N-]CC2)cc1 | 1.224
- [NH]C1CCCC(S)N1: [NH-]C1CCCC(S)N1 | 1.354
- [CH2]C(=O)Nc1cccc(OCBr)c1: [CH2-]C(=O)Nc1cccc(OCBr)c1 | 2.101
- COCCC([NH])(C#N)C(C)=O: COCCC([NH-])(C#N)C(C)=O | 2.179
- CC(C)(C)[CH]S(=O)(=O)c1nc[nH]n1: CC(C)(C)[CH-]S(=O)(=O)c1nc[nH]n1 | 2.201
- NC1CCCC([S])N1: NC1CCCC([S-])N1 | 2.267
- [CH2]C(=O)C=CC=NB(O)O: [CH2-]C(=O)C=CC=NB(O)O | 2.468
- O=C(O)[CH]OC(=O)NC[N+](=O)[O-]: O=C(O)[CH-]OC(=O)NC[N+](=O)[O-] | 2.525
- [CH2]C(=O)C(N)(C#N)CCOC: [CH2-]C(=O)C(N)(C#N)CCOC | 2.640
- C=Cc1c([S])cccc1Br: C=Cc1c([S-])cccc1Br | 2.730
- CC(=O)[N]c1cccc(OCBr)c1: CC(=O)[N-]c1cccc(OCBr)c1 | 2.855
- O=C1OC(O)C[C]1C(F)(F)F: O=C1OC(O)C[C-]1C(F)(F)F | 2.894
- CC(C)(C)c1cccc(C([NH])=O)c1: CC(C)(C)c1cccc(C([NH-])=O)c1 | 3.039
- NC(=O)c1cc([O])on1: NC(=O)c1cc([O-])on1 | 3.053
- [NH]C(=O)c1cc(O)on1: [NH-]C(=O)c1cc(O)on1 | 3.269
- CC(=O)C=CC=NB([O])O: CC(=O)C=CC=NB([O-])O | 3.446
- [O]C(=O)COC(=O)NC[N+](=O)[O-]: O=C([O-])COC(=O)NC[N+](=O)[O-] | 4.120
- O=C(O)COC(=O)[N]C[N+](=O)[O-]: O=C(O)COC(=O)[N-]C[N+](=O)[O-] | 4.264
- CC(C)(C)CS(=O)(=O)C1=N[N]C=N1: CC(C)(C)CS(=O)(=O)c1nc[n-]n1 | 4.339